Calculated acidities (gas phase, 298.15 K, from a machine-learned potential, ±2 kJ/mol)

**C#CC1CCN(C(C)(C)C)CC1**

ion formed: atom, deprotonation enthalpy (kJ/mol)
[C-]#CC1CCN(C(C)(C)C)CC1: C, 1589

**CS(=O)C=C(O)C[SiH3]**

CS(=O)C=C([O-])C[SiH3]: O, 1409
[CH2-]S(=O)C=C(O)C[SiH3]: C, 1523